Bond dissociation enthalpies, calculated (isolated molecules, 298.15 K, some bonds left out, ±1.8 kJ/mol)

N#CCN1CC1C(N)=O

bond: radicals formed; bond dissociation enthalpy (kJ/mol)
- N-H: N#CCN1CC1C([NH])=O + [H]; 478.4
- C-C: [C]#N + [CH2]N1CC1C(N)=O; 476.8
- C-H: N#CCN1[CH]C1C(N)=O + [H]; 447.4
- C-H: N#CCN1C[C]1C(N)=O + [H]; 429.9
- C-N: N#CCN1CC1[C]=O + [NH2]; 428.0
- C-C: N#CCN1[CH]C1 + N[C]=O; 397.3
- C-H: N#C[CH]N1CC1C(N)=O + [H]; 368.0
- C-N: [CH2]C#N + NC(=O)C1C[N]1; 300.2

N#CCN1CC1[SiH3]

- C-C: [C]#N + [CH2]N1CC1[SiH3]; 480.3
- C-H: N#CCN1[CH]C1[SiH3] + [H]; 440.6
- C-H: N#CCN1C[C]1[SiH3] + [H]; 417.3
- Si-H: N#CCN1CC1[SiH2] + [H]; 385.9
- C-Si: N#CCN1[CH]C1 + [SiH3]; 379.0
- C-H: N#C[CH]N1CC1[SiH3] + [H]; 366.9
- C-N: [CH2]C#N + [SiH3]C1C[N]1; 289.0

NC(=O)N1CC1

- N-H: [NH]C(=O)N1CC1 + [H]; 465.8
- C-H: NC(=O)N1[CH]C1 + [H]; 438.7
- C-N: [NH2] + O=[C]N1CC1; 420.4
- C-N: N[C]=O + C1C[N]1; 352.8

NCN1CC1

- C-H: NCN1[CH]C1 + [H]; 437.3
- N-H: [NH]CN1CC1 + [H]; 425.5
- C-H: N[CH]N1CC1 + [H]; 390.2
- C-N: [NH2] + [CH2]N1CC1; 355.8
- C-N: [CH2]N + C1C[N]1; 315.0

NN1CC1

- C-H: NN1[CH]C1 + [H]; 439.0
- N-H: [NH]N1CC1 + [H]; 368.6
- N-N: [NH2] + C1C[N]1; 255.7

O=CC1CN1C1CCC1

- C-H: O=CC1[CH]N1C1CCC1 + [H]; 437.5
- C-H: O=CC1CN1C1[CH]CC1 + [H]; 424.2
- C-H: O=CC1CN1C1C[CH]C1 + [H]; 420.2
- C-H: O=C[C]1CN1C1CCC1 + [H]; 412.1
- C-H: O=CC1CN1[C]1CCC1 + [H]; 400.8
- C-H: O=[C]C1CN1C1CCC1 + [H]; 380.9
- C-C: [CH]=O + [CH]1CN1C1CCC1; 378.9
- C-N: O=CC1C[N]1 + [CH]1CCC1; 350.3

O=CC1CN1CF

- C-F: [CH2]N1CC1C=O + [F]; 472.4
- C-H: O=CC1[CH]N1CF + [H]; 448.4
- C-H: O=CC1CN1[CH]F + [H]; 416.0
- C-H: O=C[C]1CN1CF + [H]; 415.1
- C-H: O=[C]C1CN1CF + [H]; 382.3
- C-C: [CH]=O + FCN1[CH]C1; 378.5
- C-N: O=CC1C[N]1 + [CH2]F; 361.4

O=[N+]([O-])C1CN1Cl

- C-H: O=[N+]([O-])[C]1CN1Cl + [H]; 450.1
- Cl-N: O=[N+]([O-])C1C[N]1 + [Cl]; 230.3